## Isomers of C10H19ClN2O3, computed (isolated molecules, 298.15 K, machine-learned potential, ±0.011 eV)

isomer: enthalpy above the lowest of these (eV)
- CC(C)[C@@H]1C[C@@](C[C@@H](O)Cl)([N+](=O)[O-])CCN1: 0.000
- CC(C)[C@@H]1C[C@@](C[C@H](O)Cl)([N+](=O)[O-])CCN1: 0.001
- CC(C)[C@@H]1C[C@](C[C@H](O)Cl)([N+](=O)[O-])CCN1: 0.062